Computed electron affinities of radicals (isolated molecules, 298.15 K, ±0.02 eV)

| radical | anion | electron affinity (eV) |
| --- | --- | --- |
| [C]#CCC=NC(=O)CC(=O)O | [C-]#CCC=NC(=O)CC(=O)O | 3.822 |
| C#CCC=NC(=O)[CH]C(=O)O | C#CCC=NC(=O)[CH-]C(=O)O | 3.459 |
| C#CCC=NC(=O)CC([O])=O | C#CCC=NC(=O)CC(=O)[O-] | 4.091 |
| [O]C(=O)C1CCC1O | O=C([O-])C1CCC1O | 3.820 |
| O=C(O)[C]1CCC1O | O=C(O)[C-]1CCC1O | 1.955 |
| [O]C1CCC1C(=O)O | O=C(O)C1CCC1[O-] | 2.931 |